# Bond dissociation enthalpies, computed (gas phase, 298.15 K, some bonds left out, ±0.6 kcal/mol)

## N#CCNC(=O)c1cccc(C(=O)O)c1

bond: radicals formed, bond dissociation enthalpy (kcal/mol)
C-N: [CH2]C#N + [NH]C(=O)c1cccc(C(=O)O)c1, 84.1
C-H: N#C[CH]NC(=O)c1cccc(C(=O)O)c1 + [H], 84.6
C-N: N#CC[NH] + O=[C]c1cccc(C(=O)O)c1, 96.7
C-C: N#CCN[C]=O + O=C(O)c1c[c]ccc1, 102.7
C-C: N#CCNC(=O)c1c[c]ccc1 + O=[C]O, 107.1
N-H: N#CC[N]C(=O)c1cccc(C(=O)O)c1 + [H], 107.7
C-C: [C]#N + [CH2]NC(=O)c1cccc(C(=O)O)c1, 109.4
C-O: N#CCNC(=O)c1cccc([C]=O)c1 + [OH], 110.2
O-H: N#CCNC(=O)c1cccc(C([O])=O)c1 + [H], 110.4
C-H: N#CCNC(=O)c1[c]ccc(C(=O)O)c1 + [H], 111.8
C-H: N#CCNC(=O)c1[c]c(C(=O)O)ccc1 + [H], 112.1
C-H: N#CCNC(=O)c1c[c]cc(C(=O)O)c1 + [H], 113.5
C-H: N#CCNC(=O)c1cc[c]c(C(=O)O)c1 + [H], 114.2

## CS(=O)(=O)C1CCCC(C2CC2)N1

C-S: C[S](=O)=O + [CH]1CCCC(C2CC2)N1, 65.3
C-S: [CH3] + O=[S](=O)C1CCCC(C2CC2)N1, 72.2
C-H: CS(=O)(=O)[C]1CCCC(C2CC2)N1 + [H], 87.1
C-H: CS(=O)(=O)C1CCC[C](C2CC2)N1 + [H], 90.1
C-C: CS(=O)(=O)C1CCC[CH]N1 + [CH]1CC1, 92.5
N-H: CS(=O)(=O)C1CCCC(C2CC2)[N]1 + [H], 95.9
C-H: CS(=O)(=O)C1C[CH]CC(C2CC2)N1 + [H], 98.7
C-H: CS(=O)(=O)C1CC[CH]C(C2CC2)N1 + [H], 100.0
C-H: CS(=O)(=O)C1[CH]CCC(C2CC2)N1 + [H], 100.0
C-H: [CH2]S(=O)(=O)C1CCCC(C2CC2)N1 + [H], 103.6
C-H: CS(=O)(=O)C1CCCC([C]2CC2)N1 + [H], 106.2
C-H: CS(=O)(=O)C1CCCC(C2[CH]C2)N1 + [H], 107.5

## CN(CC#N)C(=O)CC(N)=O

C-N: C[N]C(=O)CC(N)=O + [CH2]C#N, 80.5
C-C: CN([C]=O)CC#N + [CH2]C(N)=O, 84.8
C-H: CN([CH]C#N)C(=O)CC(N)=O + [H], 84.9
C-C: [CH2]C(=O)N(C)CC#N + N[C]=O, 85.4
C-N: [CH3] + N#CC[N]C(=O)CC(N)=O, 92.8
C-N: C[N]CC#N + NC(=O)C[C]=O, 92.9
C-H: CN(CC#N)C(=O)[CH]C(N)=O + [H], 93.7
C-H: [CH2]N(CC#N)C(=O)CC(N)=O + [H], 94.6
C-N: CN(CC#N)C(=O)C[C]=O + [NH2], 101.7
C-C: [CH2]N(C)C(=O)CC(N)=O + [C]#N, 109.3
N-H: CN(CC#N)C(=O)CC([NH])=O + [H], 115.5

## C=Cc1ccnc(N)c1

N-H: C=Cc1ccnc([NH])c1 + [H], 95.0
C-H: C=[C]c1ccnc(N)c1 + [H], 104.3
C-N: C=Cc1c[c]ncc1 + [NH2], 105.2
C-H: C=Cc1c[c]nc(N)c1 + [H], 107.8
C-H: [CH]=Cc1ccnc(N)c1 + [H], 111.3
C-H: C=Cc1[c]c(N)ncc1 + [H], 112.9
C-H: C=Cc1[c]cnc(N)c1 + [H], 114.1
C-C: [CH]=C + Nc1c[c]ccn1, 115.6

## CN(C=O)CB(O)O

C-H: CN([CH]B(O)O)C=O + [H], 88.5
C-N: [CH3] + O=C[N]CB(O)O, 89.8
C-N: C[N]C=O + [CH2]B(O)O, 91.2
C-H: [CH2]N(C=O)CB(O)O + [H], 93.7
C-N: C[N]CB(O)O + [CH]=O, 94.2
C-H: CN([C]=O)CB(O)O + [H], 96.3
C-B: [CH2]N(C)C=O + O[B]O, 98.7
O-H: CN(C=O)CB([O])O + [H], 114.1
B-O: CN(C=O)C[B]O + [OH], 150.2

## C=CCOC(=O)C(N)Cc1ccccc1

C-C: C=CCOC(=O)[CH]N + [CH2]c1ccccc1, 60.1
C-H: C=CCOC(=O)[C](N)Cc1ccccc1 + [H], 79.7
C-N: C=CCOC(=O)[CH]Cc1ccccc1 + [NH2], 81.5
C-H: C=C[CH]OC(=O)C(N)Cc1ccccc1 + [H], 83.2
C-C: C=CCO[C]=O + N[CH]Cc1ccccc1, 86.9
C-H: C=CCOC(=O)C(N)[CH]c1ccccc1 + [H], 90.4
C-O: C=CC[O] + NC([C]=O)Cc1ccccc1, 99.8
C-C: [CH]=C + [CH2]OC(=O)C(N)Cc1ccccc1, 100.5
N-H: C=CCOC(=O)C([NH])Cc1ccccc1 + [H], 101.2
C-C: [CH2]C(N)C(=O)OCC=C + [c]1ccccc1, 104.7
C-H: C=[C]COC(=O)C(N)Cc1ccccc1 + [H], 109.9
C-H: [CH]=CCOC(=O)C(N)Cc1ccccc1 + [H], 111.5
C-H: C=CCOC(=O)C(N)Cc1c[c]ccc1 + [H], 112.6
C-H: C=CCOC(=O)C(N)Cc1[c]cccc1 + [H], 112.6
C-H: C=CCOC(=O)C(N)Cc1cc[c]cc1 + [H], 112.9

## C[Si](C)(C)c1c[nH]c2ccccc12

C-Si: [CH3] + C[Si](C)c1c[nH]c2ccccc12, 92.0
N-H: C[Si](C)(C)C1=C[N]c2ccccc21 + [H], 92.9
C-H: [CH2][Si](C)(C)c1c[nH]c2ccccc12 + [H], 101.2
C-H: C[Si](C)(C)c1c[nH]c2ccc[c]c12 + [H], 112.5
C-H: C[Si](C)(C)c1c[nH]c2c[c]ccc12 + [H], 112.9
C-H: C[Si](C)(C)c1c[nH]c2cc[c]cc12 + [H], 113.0
C-H: C[Si](C)(C)c1c[nH]c2[c]cccc12 + [H], 113.2
C-Si: C[Si](C)C + [c]1c[nH]c2ccccc12, 114.0
C-H: C[Si](C)(C)c1[c][nH]c2ccccc12 + [H], 118.0